Bond dissociation enthalpies of CC(C)C=CC=CC=O (calculated, isolated molecules, 298.15 K, machine-learned potential, ±0.5 kcal/mol):

bond: radicals formed, bond dissociation enthalpy (kcal/mol)
C-C: [CH3] (methyl radical) + C[CH]C=CC=CC=O, 67.1
C-H: C[C](C)C=CC=CC=O + [H] (hydrogen atom), 75.9
C-H: CC(C)C=CC=C[C]=O + [H] (hydrogen atom), 90.3
C-C: [CH]=CC=CC(C)C + [CH]=O (formyl radical), 99.4
C-H: CC(C)C=[C]C=CC=O + [H] (hydrogen atom), 100.3
C-C: C[CH]C (isopropyl radical) + [CH]=CC=CC=O, 101.2
C-H: [CH2]C(C)C=CC=CC=O + [H] (hydrogen atom), 102.0
C-H: CC(C)C=C[C]=CC=O + [H] (hydrogen atom), 102.8
C-H: CC(C)[C]=CC=CC=O + [H] (hydrogen atom), 109.1
C-H: CC(C)C=CC=[C]C=O + [H] (hydrogen atom), 113.4
C-C: [CH]=CC(C)C + [CH]=CC=O, 119.2